**Conformers, computed (gas phase, atoms numbered as in the SMILES, hydrogens last, from a machine-learned potential, ±0.004 eV)**

O=[N+]([O-])c1cccc(NCS)c1

conformer: shape, energy above the lowest (eV)
1: O1-N2-C4-C5 -3°; C7-C8-N9-C10 -159°; C8-N9-C10-S11 68°; N9-C10-S11-H19 -68°, 0.000
2: O1-N2-C4-C5 3°; C7-C8-N9-C10 24°; C8-N9-C10-S11 68°; N9-C10-S11-H19 -64°, 0.013
3: O1-N2-C4-C5 1°; C7-C8-N9-C10 -163°; C8-N9-C10-S11 63°; N9-C10-S11-H19 75°, 0.038
4: O1-N2-C4-C5 1°; C7-C8-N9-C10 19°; C8-N9-C10-S11 63°; N9-C10-S11-H19 73°, 0.040
5: O1-N2-C4-C5 -1°; C7-C8-N9-C10 -166°; C8-N9-C10-S11 173°; N9-C10-S11-H19 68°, 0.063

OCCNc1cccc(F)c1

1: H12-O1-C2-C3 175°; O1-C2-C3-N4 -59°; C2-C3-N4-C5 176°; C3-N4-C5-C6 -162°, 0.000
2: H12-O1-C2-C3 -70°; O1-C2-C3-N4 -57°; C2-C3-N4-C5 171°; C3-N4-C5-C6 -162°, 0.003
3: H12-O1-C2-C3 -53°; O1-C2-C3-N4 58°; C2-C3-N4-C5 90°; C3-N4-C5-C6 166°, 0.010
4: H12-O1-C2-C3 -60°; O1-C2-C3-N4 58°; C2-C3-N4-C5 -112°; C3-N4-C5-C6 -151°, 0.036
5: H12-O1-C2-C3 80°; O1-C2-C3-N4 -57°; C2-C3-N4-C5 -61°; C3-N4-C5-C6 156°, 0.039

OCCNc1cccc(O)c1

1: H12-O1-C2-C3 -68°; O1-C2-C3-N4 -57°; C2-C3-N4-C5 170°; C3-N4-C5-C6 -162°; C8-C9-O10-H21 0°, 0.000
2: H12-O1-C2-C3 -51°; O1-C2-C3-N4 57°; C2-C3-N4-C5 90°; C3-N4-C5-C6 -17°; C8-C9-O10-H21 1°, 0.003
3: H12-O1-C2-C3 -51°; O1-C2-C3-N4 57°; C2-C3-N4-C5 93°; C3-N4-C5-C6 161°; C8-C9-O10-H21 180°, 0.018
4: H12-O1-C2-C3 -69°; O1-C2-C3-N4 -57°; C2-C3-N4-C5 170°; C3-N4-C5-C6 20°; C8-C9-O10-H21 179°, 0.020
5: H12-O1-C2-C3 -174°; O1-C2-C3-N4 59°; C2-C3-N4-C5 -175°; C3-N4-C5-C6 161°; C8-C9-O10-H21 180°, 0.021

OCNc1cccc(Br)c1

1: H11-O1-C2-N3 -64°; O1-C2-N3-C4 67°; C2-N3-C4-C5 23°, 0.000
2: H11-O1-C2-N3 -49°; O1-C2-N3-C4 -81°; C2-N3-C4-C5 -159°, 0.007
3: H11-O1-C2-N3 175°; O1-C2-N3-C4 -67°; C2-N3-C4-C5 173°, 0.072
4: H11-O1-C2-N3 -178°; O1-C2-N3-C4 68°; C2-N3-C4-C5 10°, 0.078

OCNc1cccc(C2CC2)c1

1: H13-O1-C2-N3 46°; O1-C2-N3-C4 82°; C2-N3-C4-C5 158°; C7-C8-C9-C10 146°, 0.000
2: H13-O1-C2-N3 -46°; O1-C2-N3-C4 -82°; C2-N3-C4-C5 -159°; C7-C8-C9-C10 -37°, 0.010
3: H13-O1-C2-N3 -61°; O1-C2-N3-C4 65°; C2-N3-C4-C5 23°; C7-C8-C9-C10 58°, 0.035
4: H13-O1-C2-N3 -62°; O1-C2-N3-C4 66°; C2-N3-C4-C5 -159°; C7-C8-C9-C10 55°, 0.036
5: H13-O1-C2-N3 -62°; O1-C2-N3-C4 65°; C2-N3-C4-C5 24°; C7-C8-C9-C10 -124°, 0.036

OCNc1cccc(CO)c1

1: H12-O1-C2-N3 -66°; O1-C2-N3-C4 66°; C2-N3-C4-C5 -163°; C7-C8-C9-O10 124°; C8-C9-O10-H21 -57°, 0.000
2: H12-O1-C2-N3 -62°; O1-C2-N3-C4 65°; C2-N3-C4-C5 25°; C7-C8-C9-O10 -44°; C8-C9-O10-H21 -54°, 0.016
3: H12-O1-C2-N3 48°; O1-C2-N3-C4 83°; C2-N3-C4-C5 157°; C7-C8-C9-O10 39°; C8-C9-O10-H21 55°, 0.024
4: H12-O1-C2-N3 -62°; O1-C2-N3-C4 65°; C2-N3-C4-C5 23°; C7-C8-C9-O10 21°; C8-C9-O10-H21 -175°, 0.063
5: H12-O1-C2-N3 -59°; O1-C2-N3-C4 65°; C2-N3-C4-C5 -158°; C7-C8-C9-O10 32°; C8-C9-O10-H21 -171°, 0.064